Computed deprotonation enthalpies (gas phase, 298.15 K, from a machine-learned potential, ±2 kJ/mol)

COC(=O)c1cc(C)[nH]n1:

{"ion_formed": "COC(=O)c1cc(C)[n-]n1", "atom": "N", "deprotonation_enthalpy_kj_per_mol": 1439.2}

O=C1CCC([N+](=O)[O-])CC1:

{"ion_formed": "O=C1CC[C-]([N+](=O)[O-])CC1", "atom": "C", "deprotonation_enthalpy_kj_per_mol": 1458.4}
{"ion_formed": "O=C1[CH-]CC([N+](=O)[O-])CC1", "atom": "C", "deprotonation_enthalpy_kj_per_mol": 1486.3}

CC(=O)Oc1c[nH]c2cc(C(C)=O)ccc12:

{"ion_formed": "CC(=O)Oc1c[n-]c2cc(C(C)=O)ccc12", "atom": "N", "deprotonation_enthalpy_kj_per_mol": 1403.0}
{"ion_formed": "[CH2-]C(=O)Oc1c[nH]c2cc(C(C)=O)ccc12", "atom": "C", "deprotonation_enthalpy_kj_per_mol": 1504.8}
{"ion_formed": "[CH2-]C(=O)c1ccc2c(OC(C)=O)c[nH]c2c1", "atom": "C", "deprotonation_enthalpy_kj_per_mol": 1516.9}

COC(=O)CC#CCC(C)(C)C:

{"ion_formed": "COC(=O)[CH-]C#CCC(C)(C)C", "atom": "C", "deprotonation_enthalpy_kj_per_mol": 1483.3}